## Calculated reaction enthalpies from bond strengths (isolated molecules, 298.15 K, bond dissociation enthalpies in kJ/mol, from a machine-learned potential, ±2 kJ/mol)

CCC(O)C(=O)OCN + ammonia (N) -> ethylamine (CCN) + NCOC(=O)CO
Broken: C-C in CCC(O)C(=O)OCN 322.7, N-H in ammonia (N) 448.6
Formed: C-N in ethylamine (CCN) 356.1, C-H in NCOC(=O)CO 354.8
ΔH = 771.3 - 710.9 = 60.4 kJ/mol